Geometry and vibrations, calculated (gas phase, Å, at the energy minimum):

CC(=O)[C@]12[C@H](CC[C@@H]1S)OCN2C, C9H15NO2S

Frequencies (harmonic, cm-1): 44, 81, 139, 175, 178, 182, 205, 219, 232, 260, 297, 317, 364, 365, 435, 449, 475, 547, 557, 581, 632, 651, 713, 813, 866, 903, 922, 951, 964, 991, 994, 1017, 1043, 1071, 1076, 1107, 1122, 1134, 1147, 1175, 1195, 1208, 1225, 1257, 1278, 1283, 1304, 1318, 1331, 1347, 1351, 1370, 1397, 1414, 1458, 1465, 1473, 1494, 1495, 1505, 1520, 1547, 1753, 2714, 2886, 2974, 3035, 3052, 3052, 3072, 3079, 3083, 3102, 3118, 3123, 3129, 3130, 3167
Zero-point energy: 147.4 kcal/mol
Entropy at 298.15 K (vibrations below 60 cm^-1 counted as 60): 463.2 J/(mol K)
Rotational constants (GHz): 0.883, 0.697, 0.640

28
CC(=O)[C@]12[C@H](CC[C@@H]1S)OCN2C
S -1.665 -1.725 1.591
C 2.558 -0.599 0.932
H -1.818 1.991 -0.865
H 2.946 0.074 0.168
C 0.238 0.315 -2.125
H -0.881 -2.100 -1.485
H 0.823 0.164 -3.030
H 0.502 -2.629 -0.524
H -1.425 1.239 2.077
C 1.153 -0.214 1.294
C 0.202 -1.986 -1.349
H 3.173 -0.572 1.826
H -0.838 0.245 -2.374
H 0.696 -2.331 -2.256
C -1.313 -0.281 0.563
O 0.821 0.006 2.441
H -1.851 -0.504 -0.364
C -1.249 2.037 0.066
H -1.243 3.071 0.403
H -1.045 -1.280 2.689
O 0.541 1.574 -1.586
H -2.916 1.082 1.137
C 0.159 -0.010 0.156
H 2.568 -1.596 0.494
C -1.829 1.058 1.082
H 0.914 2.073 0.343
N 0.615 -0.622 -1.086
C 0.165 1.517 -0.218

C=C(CO/C=C\c1ccc([N+](=O)[O-])cc1)B(O)O, C11H12BNO5

Frequencies (harmonic, cm-1): 9, 27, 45, 53, 64, 77, 99, 117, 189, 199, 250, 268, 283, 311, 322, 363, 414, 420, 426, 457, 527, 542, 559, 579, 616, 637, 659, 684, 702, 705, 749, 755, 773, 784, 814, 851, 870, 882, 937, 965, 985, 987, 994, 1002, 1028, 1034, 1052, 1070, 1108, 1128, 1136, 1205, 1225, 1234, 1268, 1311, 1337, 1347, 1384, 1384, 1388, 1433, 1442, 1458, 1466, 1507, 1535, 1578, 1644, 1647, 1672, 1701, 3039, 3107, 3126, 3171, 3188, 3195, 3228, 3228, 3235, 3240, 3800, 3857
Zero-point energy: 143.1 kcal/mol
Entropy at 298.15 K (vibrations below 60 cm^-1 counted as 60): 556.0 J/(mol K)
Rotational constants (GHz): 0.936, 0.168, 0.158

30
C=C(CO/C=C\c1ccc([N+](=O)[O-])cc1)B(O)O
N -1.581 1.056 -4.872
C 1.951 -0.715 2.754
H 1.155 1.200 3.349
C -1.566 0.843 -3.423
H 2.271 -2.162 4.252
C -2.629 0.181 -2.828
H 3.121 -3.370 1.079
C -0.481 1.121 -1.312
H -0.781 0.102 2.715
H -3.448 -0.170 -3.436
H 1.596 -0.556 0.168
C -1.582 0.197 0.764
O -2.549 0.644 -5.496
O 2.112 -1.363 0.264
H 0.339 1.510 -0.731
C -1.533 0.446 -0.673
O -0.626 1.634 -5.371
B 2.351 -1.669 1.569
C -0.612 0.351 1.675
H 0.308 1.839 -3.185
H 2.431 1.285 2.125
H 1.669 -0.517 4.847
C -0.494 1.319 -2.685
H -2.515 -0.187 1.153
C -2.603 -0.011 -1.457
O 2.959 -2.848 1.869
C 1.959 -1.154 4.019
O 0.631 0.811 1.380
C 1.572 0.710 2.466
H -3.424 -0.527 -0.979

CS[C@@H](N)CC(=O)O, C4H9NO2S

Frequencies (harmonic, cm-1): 58, 86, 96, 161, 177, 246, 306, 346, 382, 430, 478, 599, 664, 738, 791, 885, 907, 914, 964, 978, 989, 995, 1134, 1154, 1234, 1275, 1315, 1340, 1363, 1409, 1466, 1474, 1478, 1492, 1659, 1832, 3045, 3050, 3063, 3139, 3147, 3152, 3416, 3491, 3582
Zero-point energy: 87.1 kcal/mol
Entropy at 298.15 K (vibrations below 60 cm^-1 counted as 60): 401.5 J/(mol K)
Rotational constants (GHz): 3.053, 0.965, 0.774

17
CS[C@@H](N)CC(=O)O
C -0.551 -0.200 0.044
H -1.846 -0.094 -1.529
C 1.467 -1.117 -1.240
C 0.724 0.111 -0.729
H -0.341 -0.930 0.827
C -0.016 1.595 2.107
H 0.137 0.712 2.725
O 2.666 -1.185 -1.244
H 1.428 0.669 -0.119
S -1.260 1.274 0.844
O 0.705 -2.114 -1.705
H -2.340 -1.113 -0.353
H 0.927 1.915 1.672
H -0.405 2.396 2.730
N -1.528 -0.789 -0.862
H 0.468 0.739 -1.587
H -0.237 -1.869 -1.582

CC(C)(C)c1cnc(C(=O)S)n1[C@@H](Cl)Oc1ncno1, C11H13ClN4O3S

Frequencies (harmonic, cm-1): 27, 33, 42, 53, 67, 91, 100, 129, 144, 191, 196, 203, 235, 246, 272, 282, 300, 323, 339, 347, 372, 404, 422, 432, 453, 469, 484, 551, 590, 621, 628, 636, 704, 735, 751, 755, 793, 827, 848, 865, 869, 899, 926, 949, 958, 966, 968, 971, 1033, 1051, 1058, 1075, 1095, 1178, 1207, 1215, 1238, 1246, 1270, 1281, 1314, 1344, 1365, 1394, 1400, 1405, 1420, 1432, 1436, 1484, 1486, 1496, 1498, 1511, 1518, 1534, 1559, 1577, 1646, 1707, 2672, 3038, 3041, 3047, 3109, 3114, 3122, 3123, 3165, 3171, 3178, 3274, 3282
Zero-point energy: 153.4 kcal/mol
Entropy at 298.15 K (vibrations below 60 cm^-1 counted as 60): 596.7 J/(mol K)
Rotational constants (GHz): 0.350, 0.242, 0.168

33
CC(C)(C)c1cnc(C(=O)S)n1[C@@H](Cl)Oc1ncno1
N -4.370 2.392 -0.447
C 0.117 -1.905 -0.240
C -1.077 -2.054 0.713
H 2.720 -1.985 1.123
C 1.062 -0.829 0.261
H -0.730 -2.263 1.725
O -3.505 1.280 -0.298
O -1.313 0.897 -0.222
C 2.280 2.515 1.195
O 1.523 3.410 0.884
C 0.886 -3.232 -0.220
H 1.772 -3.190 -0.854
H 0.234 -4.018 -0.599
H -3.904 4.389 -0.720
N 2.827 0.124 1.325
H 4.180 1.603 2.114
H -1.693 -2.892 0.384
N -2.206 3.063 -0.540
Cl 0.372 1.545 -2.134
H 1.187 -3.510 0.789
S 3.796 2.885 2.013
C -3.542 3.385 -0.583
C -0.369 -1.690 -1.676
C -2.285 1.787 -0.363
H -1.698 -1.165 0.737
N 0.906 0.562 0.289
C 2.016 1.076 0.937
H -1.035 -0.840 -1.772
C 2.251 -1.041 0.917
C -0.016 1.414 -0.395
H -0.918 -2.579 -1.989
H 0.063 2.417 0.003
H 0.470 -1.550 -2.357

CNC(=O)n1cnc2c1C[C@@H](S(=O)(=O)CC(N)=O)O2, C9H12N4O5S

Frequencies (harmonic, cm-1): 19, 31, 55, 68, 92, 97, 116, 118, 151, 182, 188, 212, 244, 257, 275, 301, 330, 337, 359, 382, 406, 440, 457, 490, 533, 542, 576, 587, 612, 656, 686, 706, 734, 747, 763, 781, 800, 829, 842, 889, 902, 965, 986, 1011, 1030, 1102, 1130, 1147, 1159, 1163, 1174, 1181, 1202, 1227, 1255, 1269, 1290, 1307, 1316, 1350, 1369, 1399, 1406, 1427, 1464, 1468, 1494, 1509, 1520, 1533, 1576, 1642, 1670, 1761, 1792, 3056, 3060, 3062, 3121, 3127, 3134, 3154, 3165, 3269, 3550, 3679, 3695
Zero-point energy: 146.0 kcal/mol
Entropy at 298.15 K (vibrations below 60 cm^-1 counted as 60): 574.2 J/(mol K)
Rotational constants (GHz): 0.677, 0.257, 0.245

31
CNC(=O)n1cnc2c1C[C@@H](S(=O)(=O)CC(N)=O)O2
N 3.015 0.696 -1.529
O -1.043 1.692 -0.946
H 0.901 -0.336 -2.929
C 2.271 0.312 -0.475
C -1.882 1.115 1.195
H 0.288 -0.446 2.270
H 4.542 1.876 -2.275
O -1.692 -2.135 0.216
C 0.518 -0.718 -2.000
H 4.993 0.935 -0.838
H -3.663 0.047 -0.352
C 4.198 1.506 -1.314
H -0.864 1.333 1.505
H -1.638 -2.512 2.243
H 3.947 2.347 -0.675
O -2.170 -0.150 3.442
C -1.942 1.148 -0.330
N -3.044 0.624 -0.899
O -3.769 -0.647 1.600
H -2.545 1.880 1.606
C 0.141 -1.299 1.613
O 2.492 0.610 0.677
C -0.710 -1.557 -0.543
N -0.616 -1.380 -1.884
H -3.027 0.516 -1.898
H 0.764 -2.115 1.980
C 0.313 -1.041 0.159
C -1.358 -1.723 1.547
S -2.438 -0.351 2.049
N 1.151 -0.497 -0.792
H 2.869 0.267 -2.422